# Proton affinities of CC(=O)c1cc(Cc2ccccc2)[nH]n1 (calculated, isolated molecules, 298.15 K, ±0.6 kcal/mol)

| ion formed | atom | proton affinity (kcal/mol) |
| --- | --- | --- |
| CC(=O)c1cc(Cc2ccccc2)[nH][nH+]1 | N | 220.2 |
| CC(=[OH+])c1cc(Cc2ccccc2)[nH]n1 | O | 214.4 |